Electron affinities of radicals, calculated (isolated molecules, 298.15 K, machine-learned potential, ±0.02 eV):

radical: anion; electron affinity (eV)
COCC(C)[CH]C#N: COCC(C)[CH-]C#N; 1.524
O=C[CH]NCO: O=C[CH-]NCO; 1.772
O=CC[N]CO: O=CC[N-]CO; 1.784
CC(=O)[CH]C1C=CC=CC1=O: CC(=O)[CH-]C1C=CC=CC1=O; 2.194
[CH2]C(=O)CC1C=CC=CC1=O: [CH2-]C(=O)CC1C=CC=CC1=O; 2.211
[O]CNCC=O: O=CCNC[O-]; 2.361
[CH2]C(=O)OCC=CC(=O)CC(N)=O: [CH2-]C(=O)OCC=CC(=O)CC(N)=O; 2.462
CC(=O)OCC=CC(=O)[CH]C(N)=O: CC(=O)OCC=CC(=O)[CH-]C(N)=O; 3.010
[C]#Cc1cccc(OCCC)c1: [C-]#Cc1cccc(OCCC)c1; 3.172
C=CC1=C[N]C(C=O)=N1: C=Cc1c[n-]c(C=O)n1; 3.230
CC(=O)OCC=CC(=O)CC([NH])=O: CC(=O)OCC=CC(=O)CC([NH-])=O; 3.317